## Computed bond lengths and angles of CC(C)NC[C@H]1C[C@H]2CN[C@H]3C[C@@H](CO)[C@@H]3[C@H]2C1 (gas phase, atoms numbered as in the SMILES, hydrogens last)

| bond | length (Å) |
| --- | --- |
| C1-C2 | 1.519 |
| C2-C3 | 1.521 |
| C2-N4 | 1.462 |
| N4-C5 | 1.456 |
| C5-C6 | 1.516 |
| C6-C7 | 1.532 |
| C7-C8 | 1.540 |
| C8-C9 | 1.540 |
| C9-N10 | 1.476 |
| N10-C11 | 1.450 |
| C11-C12 | 1.542 |
| C12-C13 | 1.557 |
| C13-C14 | 1.507 |
| C14-O15 | 1.422 |
| C13-C16 | 1.545 |
| C16-C17 | 1.509 |
| C17-C18 | 1.528 |
| C18-C6 | 1.529 |
| C17-C8 | 1.571 |
| C16-C11 | 1.520 |
| C1-H19 | 1.089 |
| C1-H20 | 1.090 |
| C1-H21 | 1.091 |
| C2-H22 | 1.102 |
| C3-H23 | 1.090 |
| C3-H24 | 1.088 |
| C3-H25 | 1.090 |
| N4-H26 | 1.013 |
| C5-H27 | 1.104 |
| C5-H28 | 1.091 |
| C6-H29 | 1.094 |
| C7-H30 | 1.096 |
| C7-H31 | 1.090 |
| C8-H32 | 1.092 |
| C9-H33 | 1.093 |
| C9-H34 | 1.091 |
| N10-H35 | 1.010 |
| C11-H36 | 1.100 |
| C12-H37 | 1.088 |
| C12-H38 | 1.088 |
| C13-H39 | 1.093 |
| C14-H40 | 1.095 |
| C14-H41 | 1.095 |
| O15-H42 | 0.957 |
| C16-H43 | 1.094 |
| C17-H44 | 1.095 |
| C18-H45 | 1.091 |
| C18-H46 | 1.096 |

| angle | value (degrees) |
| --- | --- |
| C1-C2-C3 | 110.5 |
| C1-C2-N4 | 108.6 |
| C3-C2-N4 | 110.4 |
| C2-N4-C5 | 114.2 |
| N4-C5-C6 | 111.5 |
| C5-C6-C7 | 112.9 |
| C5-C6-C18 | 115.1 |
| C7-C6-C18 | 102.4 |
| C6-C7-C8 | 106.2 |
| C7-C8-C9 | 111.5 |
| C7-C8-C17 | 105.2 |
| C9-C8-C17 | 112.3 |
| C8-C9-N10 | 115.7 |
| C9-N10-C11 | 109.6 |